Electron affinities of radicals (calculated, gas phase, 298.15 K, ±0.02 eV)

{"radical": "COC1[CH]C(=O)N(CO)CC1", "anion": "COC1[CH-]C(=O)N(CO)CC1", "electron_affinity_ev": 2.103}
{"radical": "COC1CCN(C[O])C(=O)C1", "anion": "COC1CCN(C[O-])C(=O)C1", "electron_affinity_ev": 2.499}
{"radical": "CCc1cccc(S(=O)(=O)[N]CF)c1", "anion": "CCc1cccc(S(=O)(=O)[N-]CF)c1", "electron_affinity_ev": 3.589}